# Calculated acidities (gas phase, 298.15 K, from a machine-learned potential, ±2 kJ/mol)

## COC(=O)c1cnccc1O

ion formed,atom,deprotonation enthalpy (kJ/mol)
COC(=O)c1cnccc1[O-],O,1425.6

## COC(=O)c1cnccc1S(C)(=O)=O

ion formed,atom,deprotonation enthalpy (kJ/mol)
[CH2-]S(=O)(=O)c1ccncc1C(=O)OC,C,1486.4